# Bond lengths and angles (calculated, gas phase, atoms numbered as in the SMILES, hydrogens last)

## NC(=O)c1nc(CO)n[nH]1

| bond | length (Å) |
| --- | --- |
| N1-C2 | 1.345 |
| C2=O3 | 1.217 |
| C2-C4 | 1.483 |
| C4:N5 | 1.321 |
| N5:C6 | 1.362 |
| C6-C7 | 1.492 |
| C7-O8 | 1.413 |
| C6:N9 | 1.324 |
| N9:N10 | 1.347 |
| N10:C4 | 1.336 |

| angle | value (degrees) |
| --- | --- |
| N1-C2-O3 | 125.8 |
| N1-C2-C4 | 113.8 |
| O3-C2-C4 | 120.4 |
| C2-C4-N5 | 128.4 |
| C2-C4-N10 | 121.5 |
| N5-C4-N10 | 110.1 |
| C4-N5-C6 | 102.6 |
| N5-C6-C7 | 121.7 |
| N5-C6-N9 | 114.5 |
| C7-C6-N9 | 123.8 |
| C6-C7-O8 | 111.4 |
| C6-N9-N10 | 102.3 |
| N9-N10-C4 | 110.4 |

## NC(=O)c1nc(CO[C@]2(CCO)CC[C@H]3NCNC[C@H]3SC2)n[nH]1

| bond | length (Å) |
| --- | --- |
| N1-C2 | 1.344 |
| C2=O3 | 1.220 |
| C2-C4 | 1.487 |
| C4:N5 | 1.320 |
| N5:C6 | 1.362 |
| C6-C7 | 1.492 |
| C7-O8 | 1.420 |
| O8-C9 | 1.439 |
| C9-C10 | 1.529 |
| C10-C11 | 1.529 |
| C11-O12 | 1.425 |
| C9-C13 | 1.522 |
| C13-C14 | 1.525 |
| C14-C15 | 1.538 |
| C15-N16 | 1.474 |
| N16-C17 | 1.448 |
| C17-N18 | 1.462 |
| N18-C19 | 1.460 |
| C19-C20 | 1.524 |
| C20-S21 | 1.827 |
| S21-C22 | 1.804 |
| C6:N23 | 1.325 |
| N23:N24 | 1.346 |
| N24:C4 | 1.337 |
| C22-C9 | 1.540 |
| C20-C15 | 1.539 |

| angle | value (degrees) |
| --- | --- |
| N1-C2-O3 | 125.7 |
| N1-C2-C4 | 115.1 |
| O3-C2-C4 | 119.3 |
| C2-C4-N5 | 128.9 |
| C2-C4-N24 | 121.3 |
| N5-C4-N24 | 109.7 |
| C4-N5-C6 | 103.2 |
| N5-C6-C7 | 123.1 |
| N5-C6-N23 | 114.0 |
| C7-C6-N23 | 122.8 |
| C6-C7-O8 | 109.5 |
| C7-O8-C9 | 117.7 |
| O8-C9-C10 | 111.3 |
| O8-C9-C13 | 104.6 |

## NC(=O)c1nc(CO[C@]2(CCO)CC[C@H]3NCNC[C@@H]3SC2)n[nH]1

| bond | length (Å) |
| --- | --- |
| N1-C2 | 1.345 |
| C2=O3 | 1.218 |
| C2-C4 | 1.484 |
| C4:N5 | 1.321 |
| N5:C6 | 1.359 |
| C6-C7 | 1.497 |
| C7-O8 | 1.407 |
| O8-C9 | 1.438 |
| C9-C10 | 1.533 |
| C10-C11 | 1.525 |
| C11-O12 | 1.409 |
| C9-C13 | 1.530 |
| C13-C14 | 1.533 |
| C14-C15 | 1.525 |
| C15-N16 | 1.464 |
| N16-C17 | 1.455 |
| C17-N18 | 1.454 |
| N18-C19 | 1.455 |
| C19-C20 | 1.533 |
| C20-S21 | 1.810 |
| S21-C22 | 1.810 |
| C6:N23 | 1.325 |
| N23:N24 | 1.347 |
| N24:C4 | 1.335 |
| C22-C9 | 1.536 |
| C20-C15 | 1.532 |

| angle | value (degrees) |
| --- | --- |
| N1-C2-O3 | 126.0 |
| N1-C2-C4 | 113.5 |
| O3-C2-C4 | 120.5 |
| C2-C4-N5 | 128.0 |
| C2-C4-N24 | 121.7 |
| N5-C4-N24 | 110.4 |
| C4-N5-C6 | 102.6 |
| N5-C6-C7 | 122.9 |
| N5-C6-N23 | 114.4 |
| C7-C6-N23 | 122.7 |
| C6-C7-O8 | 111.1 |
| C7-O8-C9 | 118.6 |
| O8-C9-C10 | 103.1 |
| O8-C9-C13 | 108.3 |

## NC(=O)c1nc(CO[C@]2(CCO)CC[C@@H]3NCNC[C@@H]3SC2)n[nH]1

| bond | length (Å) |
| --- | --- |
| N1-C2 | 1.345 |
| C2=O3 | 1.218 |
| C2-C4 | 1.484 |
| C4:N5 | 1.320 |
| N5:C6 | 1.361 |
| C6-C7 | 1.486 |
| C7-O8 | 1.418 |
| O8-C9 | 1.445 |
| C9-C10 | 1.536 |
| C10-C11 | 1.527 |
| C11-O12 | 1.419 |
| C9-C13 | 1.526 |
| C13-C14 | 1.528 |
| C14-C15 | 1.545 |
| C15-N16 | 1.461 |
| N16-C17 | 1.464 |
| C17-N18 | 1.443 |
| N18-C19 | 1.454 |
| C19-C20 | 1.537 |
| C20-S21 | 1.828 |
| S21-C22 | 1.799 |
| C6:N23 | 1.327 |
| N23:N24 | 1.344 |
| N24:C4 | 1.337 |
| C22-C9 | 1.531 |
| C20-C15 | 1.531 |

| angle | value (degrees) |
| --- | --- |
| N1-C2-O3 | 126.0 |
| N1-C2-C4 | 113.5 |
| O3-C2-C4 | 120.5 |
| C2-C4-N5 | 128.0 |
| C2-C4-N24 | 121.7 |
| N5-C4-N24 | 110.3 |
| C4-N5-C6 | 102.6 |
| N5-C6-C7 | 123.7 |
| N5-C6-N23 | 114.4 |
| C7-C6-N23 | 121.9 |
| C6-C7-O8 | 107.6 |
| C7-O8-C9 | 115.8 |
| O8-C9-C10 | 110.7 |
| O8-C9-C13 | 111.2 |

## NC(=O)c1nc(Cc2cnns2)nc2c1[C@H](N)CO[C@]2(O)C(N)=O

| bond | length (Å) |
| --- | --- |
| N1-C2 | 1.344 |
| C2=O3 | 1.221 |
| C2-C4 | 1.509 |
| C4:N5 | 1.334 |
| N5:C6 | 1.333 |
| C6-C7 | 1.505 |
| C7-C8 | 1.497 |
| C8:C9 | 1.369 |
| C9:N10 | 1.365 |
| N10:N11 | 1.285 |
| N11:S12 | 1.687 |
| C6:N13 | 1.328 |
| N13:C14 | 1.333 |
| C14:C15 | 1.394 |
| C15-C16 | 1.506 |
| C16-N17 | 1.468 |
| C16-C18 | 1.516 |
| C18-O19 | 1.414 |
| O19-C20 | 1.406 |
| C20-O21 | 1.375 |
| C20-C22 | 1.550 |
| C22-N23 | 1.341 |
| C22=O24 | 1.217 |
| C15:C4 | 1.393 |
| S12:C8 | 1.696 |
| C20-C14 | 1.525 |

| angle | value (degrees) |
| --- | --- |
| N1-C2-O3 | 124.4 |
| N1-C2-C4 | 114.2 |
| O3-C2-C4 | 121.4 |
| C2-C4-N5 | 116.0 |
| C2-C4-C15 | 121.8 |
| N5-C4-C15 | 122.2 |
| C4-N5-C6 | 117.1 |
| N5-C6-C7 | 116.9 |
| N5-C6-N13 | 125.7 |
| C7-C6-N13 | 117.4 |
| C6-C7-C8 | 113.5 |
| C7-C8-C9 | 127.1 |
| C7-C8-S12 | 126.3 |
| C9-C8-S12 | 106.6 |

## NC(=O)c1nc(O)nc([C@H](O)[C@H]2CNCC[C@@H]2C(F)F)c1Cl

| bond | length (Å) |
| --- | --- |
| N1-C2 | 1.351 |
| C2=O3 | 1.213 |
| C2-C4 | 1.517 |
| C4:N5 | 1.339 |
| N5:C6 | 1.318 |
| C6-O7 | 1.336 |
| C6:N8 | 1.330 |
| N8:C9 | 1.330 |
| C9-C10 | 1.512 |
| C10-O11 | 1.409 |
| C10-C12 | 1.545 |
| C12-C13 | 1.535 |
| C13-N14 | 1.455 |
| N14-C15 | 1.455 |
| C15-C16 | 1.523 |
| C16-C17 | 1.532 |
| C17-C18 | 1.513 |
| C18-F19 | 1.364 |
| C18-F20 | 1.361 |
| C9:C21 | 1.402 |
| C21-Cl22 | 1.716 |
| C21:C4 | 1.393 |
| C17-C12 | 1.535 |

| angle | value (degrees) |
| --- | --- |
| N1-C2-O3 | 124.5 |
| N1-C2-C4 | 112.9 |
| O3-C2-C4 | 122.6 |
| C2-C4-N5 | 114.8 |
| C2-C4-C21 | 123.9 |
| N5-C4-C21 | 121.3 |
| C4-N5-C6 | 117.0 |
| N5-C6-O7 | 115.9 |
| N5-C6-N8 | 126.5 |
| O7-C6-N8 | 117.6 |
| C6-N8-C9 | 117.3 |
| N8-C9-C10 | 115.9 |
| N8-C9-C21 | 120.9 |
| C10-C9-C21 | 123.1 |